Conformers (computed, gas phase, atoms numbered as in the SMILES, hydrogens last, ±0.4 kJ/mol)

**C[C@@H]([C@@H]1C[C@@H](C(N)=O)C[C@H]1F)S(C)(=O)=O**

| conformer | shape | ΔE (kJ/mol) |
| --- | --- | --- |
| 1 | C1-C2-C3-C4 59°; C4-C5-C6-N7 -158°; C5-C6-N7-H24 -177°; C1-C2-S12-C13 -174° | 0.00 |
| 2 | C1-C2-C3-C4 45°; C4-C5-C6-N7 -101°; C5-C6-N7-H24 171°; C1-C2-S12-C13 174° | 0.00 |
| 3 | C1-C2-C3-C4 -77°; C4-C5-C6-N7 72°; C5-C6-N7-H24 -4°; C1-C2-S12-C13 47° | 2.49 |
| 4 | C1-C2-C3-C4 -158°; C4-C5-C6-N7 179°; C5-C6-N7-H24 -171°; C1-C2-S12-C13 79° | 4.65 |
| 5 | C1-C2-C3-C4 62°; C4-C5-C6-N7 -83°; C5-C6-N7-H24 10°; C1-C2-S12-C13 71° | 5.68 |

**C[C@@H]([C@@H]1C[C@H](C(N)=O)C[C@@H]1F)S(C)(=O)=O**

| conformer | shape | ΔE (kJ/mol) |
| --- | --- | --- |
| 1 | C1-C2-C3-C4 35°; C4-C5-C6-N7 92°; C5-C6-N7-H24 -6°; C1-C2-S12-C13 58° | 0.00 |
| 2 | C1-C2-C3-C4 -57°; C4-C5-C6-N7 100°; C5-C6-N7-H24 6°; C1-C2-S12-C13 148° | 0.38 |
| 3 | C1-C2-C3-C4 -39°; C4-C5-C6-N7 106°; C5-C6-N7-H24 7°; C1-C2-S12-C13 69° | 1.45 |
| 4 | C1-C2-C3-C4 -41°; C4-C5-C6-N7 162°; C5-C6-N7-H24 171°; C1-C2-S12-C13 69° | 1.81 |
| 5 | C1-C2-C3-C4 -60°; C4-C5-C6-N7 158°; C5-C6-N7-H24 -1°; C1-C2-S12-C13 147° | 1.88 |

**C[C@@H]([C@H]1C[C@@H](C(N)=O)C[C@@H]1F)S(C)(=O)=O**

| conformer | shape | ΔE (kJ/mol) |
| --- | --- | --- |
| 1 | C1-C2-C3-C4 56°; C4-C5-C6-N7 60°; C5-C6-N7-H24 -178°; C1-C2-S12-C13 51°; hydrogen bond N7-H···O15 2.09 Å | 0.00 |
| 2 | C1-C2-C3-C4 78°; C4-C5-C6-N7 44°; C5-C6-N7-H24 -11°; C1-C2-S12-C13 78°; hydrogen bond N7-H···O14 2.03 Å | 1.61 |
| 3 | C1-C2-C3-C4 -175°; C4-C5-C6-N7 -96°; C5-C6-N7-H24 172°; C1-C2-S12-C13 49° | 3.57 |
| 4 | C1-C2-C3-C4 179°; C4-C5-C6-N7 -89°; C5-C6-N7-H24 5°; C1-C2-S12-C13 45° | 4.90 |
| 5 | C1-C2-C3-C4 -168°; C4-C5-C6-N7 -102°; C5-C6-N7-H24 2°; C1-C2-S12-C13 -60° | 4.99 |